**Reaction thermochemistry (computed, isolated molecules, 298.15 K, ±3 kJ/mol)**

reaction: ΔH (kJ/mol) | ΔG (kJ/mol)
CN(C)CC#CCN + C → C#CCN + CCN(C)C: 25 | 19
CN(C)CC#CCN + C → CC#CCN(C)C + CN: 13 | 3
CN(C)CC#CCN + [H][H] → CN(C)CC=CCN: -168 | -129
CN(C)CC#CCN + ClCl → CN(C)C(Cl)C#CCN + Cl: -137 | -135
CN(C)CC#CCN + ClCl → CN(C)CC#CC(N)Cl + Cl: -132 | -129
COC(=O)C#CCCO + ClCl → O=C(C#CCCO)OCCl + Cl: -115 | -112
COC(=O)C#CCCO + C → CCC#CC(=O)OC + CO: 27 | 17
COC(=O)C#CCCO → COC(=O)C#CCC=O + [H][H]: 84 | 46
COC(=O)C#CCCO + ClCl → COC(=O)C#CC(Cl)CO + Cl: -109 | -106
COC(=O)C#CCCO + [H][H] → COC(=O)C=CCCO: -189 | -150
COC(=O)C#CCCO + C → C#CC(=O)OC + CCCO: 39 | 31
COC(=O)C#CCCO + O → CO + O=C(O)C#CCCO: 22 | 17
COC(=O)C#CCCO → C=CC#CC(=O)OC + O: 35 | -13
COC(=O)C#CCc1ccccc1 + C → CC#CCc1ccccc1 + COC=O: 13 | 1
COC(=O)C#CCc1ccccc1 + O[N+](=O)[O-] → COC(=O)C#CCc1ccccc1[N+](=O)[O-] + O: -121 | -113
COC(=O)C#CCc1ccccc1 + O → CO + O=C(O)C#CCc1ccccc1: 22 | 16
COC(=O)C#CCc1ccccc1 + ClCl → COC(=O)C#CCc1ccccc1Cl + Cl: -129 | -125
COC(=O)C#CCc1ccccc1 + O[N+](=O)[O-] → COC(=O)C#CCc1ccc([N+](=O)[O-])cc1 + O: -130 | -123
COC(=O)C#CCc1ccccc1 + [H][H] → COC(=O)C=CCc1ccccc1: -197 | -158
COC(=O)C#CCc1ccccc1 + ClCl → O=C(C#CCc1ccccc1)OCCl + Cl: -116 | -112
COC(=O)C#CCc1ccccc1 + ClCl → COC(=O)C#CCc1ccc(Cl)cc1 + Cl: -125 | -122